**Bond strengths, calculated (gas phase, 298.15 K, some bonds left out, machine-learned potential, ±0.5 kcal/mol)**

NCC(N)CN

bond	radicals formed	bond dissociation enthalpy (kcal/mol)
C-C	[CH2]N + N[CH]CN	75.0
C-N	amino radical ([NH2]) + [CH2]C(N)CN	86.1
C-N	NC[CH]CN + amino radical ([NH2])	88.0
C-H	NC[C](N)CN + hydrogen atom ([H])	88.9
C-H	N[CH]C(N)CN + hydrogen atom ([H])	91.5
N-H	[NH]CC(N)CN + hydrogen atom ([H])	99.2
N-H	[NH]C(CN)CN + hydrogen atom ([H])	100.8

NCC(N)Cc1ccccc1

bond	radicals formed	bond dissociation enthalpy (kcal/mol)
C-C	N[CH]CN + benzyl radical ([CH2]c1ccccc1)	70.4
C-C	[CH2]N + N[CH]Cc1ccccc1	76.6
C-N	amino radical ([NH2]) + [CH2]C(N)Cc1ccccc1	87.0
C-N	NC[CH]Cc1ccccc1 + amino radical ([NH2])	88.6
C-H	NCC(N)[CH]c1ccccc1 + hydrogen atom ([H])	89.4
C-H	N[CH]C(N)Cc1ccccc1 + hydrogen atom ([H])	91.5
C-H	NC[C](N)Cc1ccccc1 + hydrogen atom ([H])	91.7
N-H	[NH]CC(N)Cc1ccccc1 + hydrogen atom ([H])	99.6
N-H	[NH]C(CN)Cc1ccccc1 + hydrogen atom ([H])	100.4
C-C	[CH2]C(N)CN + phenyl radical ([c]1ccccc1)	103.5
C-H	NCC(N)Cc1[c]cccc1 + hydrogen atom ([H])	112.5
C-H	NCC(N)Cc1c[c]ccc1 + hydrogen atom ([H])	112.6
C-H	NCC(N)Cc1cc[c]cc1 + hydrogen atom ([H])	112.9

NCC(O)CC=O

bond	radicals formed	bond dissociation enthalpy (kcal/mol)
C-C	NC[CH]O + [CH2]C=O	79.6
C-C	[CH2]N + O=CC[CH]O	80.9
C-C	[CH2]C(O)CN + formyl radical ([CH]=O)	85.1
C-N	amino radical ([NH2]) + [CH2]C(O)CC=O	88.0
C-H	NCC(O)C[C]=O + hydrogen atom ([H])	90.0
C-H	NCC(O)[CH]C=O + hydrogen atom ([H])	92.6
C-H	N[CH]C(O)CC=O + hydrogen atom ([H])	92.7
C-H	NC[C](O)CC=O + hydrogen atom ([H])	93.4
C-O	NC[CH]CC=O + hydroxyl radical ([OH])	99.2
N-H	[NH]CC(O)CC=O + hydrogen atom ([H])	100.2
O-H	NCC([O])CC=O + hydrogen atom ([H])	108.6

NCC([SiH3])Cc1ccncc1

bond	radicals formed	bond dissociation enthalpy (kcal/mol)
C-C	NC[CH][SiH3] + [CH2]c1ccncc1	73.3
C-C	[CH2]N + [SiH3][CH]Cc1ccncc1	78.8
C-Si	NC[CH]Cc1ccncc1 + [SiH3]	82.8
C-N	amino radical ([NH2]) + [CH2]C([SiH3])Cc1ccncc1	83.9
C-H	NCC([SiH3])[CH]c1ccncc1 + hydrogen atom ([H])	86.2
C-H	N[CH]C([SiH3])Cc1ccncc1 + hydrogen atom ([H])	91.2
Si-H	NCC([SiH2])Cc1ccncc1 + hydrogen atom ([H])	92.3
C-H	NC[C]([SiH3])Cc1ccncc1 + hydrogen atom ([H])	93.9
N-H	[NH]CC([SiH3])Cc1ccncc1 + hydrogen atom ([H])	99.3
C-C	[CH2]C([SiH3])CN + [c]1ccncc1	100.8
C-H	NCC([SiH3])Cc1c[c]ncc1 + hydrogen atom ([H])	107.2
C-H	NCC([SiH3])Cc1[c]cncc1 + hydrogen atom ([H])	113.0

NCCC(CN)c1ccc([N+](=O)[O-])cc1

bond	radicals formed	bond dissociation enthalpy (kcal/mol)
C-C	NCC[CH]c1ccc([N+](=O)[O-])cc1 + [CH2]N	68.6
C-C	[CH2]CN + NC[CH]c1ccc([N+](=O)[O-])cc1	77.5
C-C	[CH2]N + [CH2]C(CN)c1ccc([N+](=O)[O-])cc1	82.1
C-N	amino radical ([NH2]) + [CH2]CC(CN)c1ccc([N+](=O)[O-])cc1	85.5
C-N	[CH2]C(CCN)c1ccc([N+](=O)[O-])cc1 + amino radical ([NH2])	86.4
C-H	NCC[C](CN)c1ccc([N+](=O)[O-])cc1 + hydrogen atom ([H])	87.8
C-H	N[CH]C(CCN)c1ccc([N+](=O)[O-])cc1 + hydrogen atom ([H])	91.5
C-H	N[CH]CC(CN)c1ccc([N+](=O)[O-])cc1 + hydrogen atom ([H])	92.4
N-H	[NH]CCC(CN)c1ccc([N+](=O)[O-])cc1 + hydrogen atom ([H])	98.8
C-H	NC[CH]C(CN)c1ccc([N+](=O)[O-])cc1 + hydrogen atom ([H])	98.8
N-H	[NH]CC(CCN)c1ccc([N+](=O)[O-])cc1 + hydrogen atom ([H])	99.2
C-C	NC[CH]CCN + O=[N+]([O-])c1cc[c]cc1	103.4
C-H	NCCC(CN)c1[c]cc([N+](=O)[O-])cc1 + hydrogen atom ([H])	111.8
C-H	NCCC(CN)c1c[c]c([N+](=O)[O-])cc1 + hydrogen atom ([H])	114.9

NCCCc1ccco1

bond	radicals formed	bond dissociation enthalpy (kcal/mol)
C-C	[CH2]CN + [CH2]c1ccco1	74.9
C-C	[CH2]N + [CH2]Cc1ccco1	83.2
C-H	NCC[CH]c1ccco1 + hydrogen atom ([H])	85.2
C-N	amino radical ([NH2]) + [CH2]CCc1ccco1	85.7
C-H	N[CH]CCc1ccco1 + hydrogen atom ([H])	92.2
N-H	[NH]CCCc1ccco1 + hydrogen atom ([H])	98.9
C-H	NC[CH]Cc1ccco1 + hydrogen atom ([H])	99.8
C-C	[CH2]CCN + [c]1ccco1	112.5
C-H	NCCCc1cc[c]o1 + hydrogen atom ([H])	119.2
C-H	NCCCc1c[c]co1 + hydrogen atom ([H])	119.3
C-H	NCCCc1[c]cco1 + hydrogen atom ([H])	119.7